**Computed enthalpies of isomers of C14H20 (isolated molecules, 298.15 K, from a machine-learned potential, ±0.01 eV)**

{"isomer": "CC(C)[C@@H]1CC[C@@H](c2ccccc2)C1", "enthalpy_above_the_lowest_of_these_ev": 0.002}
{"isomer": "CC(C)[C@@H]1CC[C@H](c2ccccc2)C1", "enthalpy_above_the_lowest_of_these_ev": 0.000}